# Geometry and vibrations (calculated, isolated molecules, Å, at the energy minimum)

## C/C=C/OCN, C4H9NO

15
C/C=C/OCN
C 1.57 -1.61 1.45
C 0.76 -0.79 0.49
C -0.10 0.14 0.92
O -0.89 0.95 0.18
C -0.80 0.79 -1.24
N -1.66 1.70 -1.91
H 1.37 -2.67 1.33
H 1.36 -1.33 2.48
H 2.64 -1.46 1.28
H 0.89 -0.98 -0.57
H -0.23 0.34 1.98
H 0.23 0.97 -1.54
H -1.07 -0.23 -1.49
H -1.43 2.65 -1.69
H -2.63 1.54 -1.65

Harmonic vibrations (cm^-1): 90, 162, 179, 216, 313, 347, 384, 402, 668, 794, 826, 935, 950, 972, 985, 1066, 1135, 1190, 1219, 1260, 1327, 1366, 1396, 1422, 1426, 1490, 1509, 1530, 1679, 1711, 3031, 3036, 3088, 3091, 3114, 3186, 3192, 3530, 3617
Zero-point energy: 346 kJ/mol
Entropy at 298.15 K (vibrations below 60 cm^-1 counted as 60): 346.0 J/(mol K)
Rotational constants (GHz): 14.181, 1.514, 1.402

## C/C=C\OCN, C4H9NO

15
C/C=C\OCN
C 0.66 -1.83 1.37
C -0.55 -0.95 1.25
C -0.58 0.22 0.62
O 0.52 0.77 0.05
C 0.22 1.69 -1.01
N -0.22 1.09 -2.23
H 0.98 -1.92 2.40
H 0.45 -2.83 1.00
H 1.49 -1.41 0.79
H -1.47 -1.27 1.73
H -1.48 0.82 0.57
H -0.54 2.39 -0.67
H 1.15 2.22 -1.19
H 0.46 0.43 -2.58
H -1.09 0.59 -2.11

Harmonic vibrations (cm^-1): 42, 112, 129, 201, 308, 409, 427, 517, 658, 750, 835, 918, 939, 956, 971, 1062, 1091, 1142, 1157, 1265, 1312, 1392, 1401, 1414, 1450, 1498, 1501, 1514, 1676, 1728, 3038, 3050, 3094, 3132, 3140, 3144, 3190, 3522, 3610
Zero-point energy: 345 kJ/mol
Entropy at 298.15 K (vibrations below 60 cm^-1 counted as 60): 353.5 J/(mol K)
Rotational constants (GHz): 8.446, 1.773, 1.744

## C/C=C/OCN(C)C, C6H13NO

21
C/C=C/OCN(C)C
C 0.74 -1.94 3.12
C 0.50 -0.98 2.00
C 0.09 -1.39 0.80
O -0.17 -0.64 -0.30
C 0.04 0.78 -0.15
N -0.25 1.46 -1.36
C 0.64 1.10 -2.45
C -1.65 1.36 -1.74
H 0.10 -1.72 3.98
H 0.54 -2.96 2.80
H 1.77 -1.90 3.47
H 0.68 0.07 2.20
H -0.09 -2.44 0.59
H -0.61 1.14 0.65
H 1.09 0.94 0.12
H 0.49 0.07 -2.79
H 1.67 1.21 -2.12
H 0.47 1.77 -3.28
H -1.93 0.35 -2.04
H -1.83 2.04 -2.58
H -2.28 1.67 -0.91

Harmonic vibrations (cm^-1): 52, 104, 138, 176, 210, 211, 235, 252, 334, 336, 405, 460, 517, 673, 794, 871, 925, 962, 968, 1063, 1067, 1077, 1113, 1124, 1136, 1188, 1221, 1238, 1322, 1354, 1364, 1366, 1416, 1425, 1444, 1471, 1489, 1490, 1502, 1509, 1514, 1520, 1530, 1710, 2996, 2999, 3021, 3030, 3076, 3083, 3084, 3090, 3113, 3123, 3125, 3180, 3191
Zero-point energy: 493 kJ/mol
Entropy at 298.15 K (vibrations below 60 cm^-1 counted as 60): 402.5 J/(mol K)
Rotational constants (GHz): 5.706, 0.846, 0.822

## C/C=C\OCOC, C5H10O2

17
C/C=C\OCOC
C -2.57 -0.38 -0.69
C -1.96 0.02 0.62
C -0.74 0.53 0.76
O 0.09 0.76 -0.31
C 1.39 1.14 0.05
O 2.09 0.14 0.70
C 2.33 -0.99 -0.13
H -1.87 -0.22 -1.51
H -3.47 0.19 -0.89
H -2.85 -1.44 -0.68
H -2.54 -0.10 1.52
H -0.33 0.80 1.73
H 1.87 1.42 -0.89
H 1.37 1.99 0.74
H 1.39 -1.47 -0.41
H 2.86 -0.70 -1.04
H 2.94 -1.68 0.44

Harmonic vibrations (cm^-1): 24, 75, 115, 134, 193, 218, 296, 435, 439, 577, 694, 740, 931, 941, 958, 976, 1062, 1098, 1132, 1164, 1187, 1200, 1248, 1283, 1344, 1399, 1427, 1452, 1481, 1499, 1500, 1500, 1517, 1524, 1733, 3017, 3038, 3038, 3094, 3094, 3101, 3139, 3155, 3174, 3198
Zero-point energy: 386 kJ/mol
Entropy at 298.15 K (vibrations below 60 cm^-1 counted as 60): 383.2 J/(mol K)
Rotational constants (GHz): 5.656, 1.346, 1.260